Computed forces (±0.009 eV/Å), one bond to hydrogen stretched or pressed. Atoms in the order of the SMILES, hydrogens last

| molecule | bond | relaxed length (Å) | length (Å) | force on H, away from its neighbour (eV/Å) | energy above the relaxed shape (eV) |
| --- | --- | --- | --- | --- | --- |
| C/N=C(\CC=O)c1ccc(F)cc1 | C13–H23 | 1.079 | 1.294 | -4.266 | 0.560 |
| OCCO[SiH2]c1ccco1 | C7–H18 | 1.077 | 1.292 | -4.349 | 0.572 |
| COC[C@](O)(C#N)C[C@@H]1CO1 | C3–H16 | 1.092 | 1.312 | -3.873 | 0.522 |
| Clc1ccc(-c2cc(C3CC3)on2)cc1 | C14–H24 | 1.080 | 0.950 | 6.757 | 0.387 |
| C=C(C)c1cccc(CSC)c1 | C5–H18 | 1.081 | 0.950 | 6.735 | 0.386 |
| COc1ccc(C[C@H](N)CCl)cc1 | C8–H21 | 1.099 | 1.318 | -3.584 | 0.489 |
| FC(F)(F)c1ccc([C@H]2CCO2)cc1 | C7–H16 | 1.079 | 1.403 | -4.873 | 1.058 |